Computed deprotonation enthalpies (gas phase, 298.15 K, from a machine-learned potential, ±1.8 kJ/mol):

**O=[N+]([O-])OCB(O)O**

ion formed: atom | deprotonation enthalpy (kJ/mol)
O=[N+]([O-])OCB([O-])O: O | 1451.3

**O=[N+]([O-])OCCO**

O=[N+]([O-])OCC[O-]: O | 1519.6

**C#C[SiH2]OC**

[C-]#C[SiH2]OC: C | 1526.5